Proton affinity by substituent (computed, isolated molecules, 298.15 K, ±0.5 kcal/mol)

| substituent | molecule | product | proton affinity (kcal/mol) |
| --- | --- | --- | --- |
| nitro | O=C(CCl)c1cccc([N+](=O)[O-])c1 | O=[N+]([O-])c1cccc(C(=[OH+])CCl)c1 | 188.0 |
| cyano | N#Cc1cccc(C(=O)CCl)c1 | N#Cc1cccc(C(=[OH+])CCl)c1 | 195.0 |
| carboxy | O=C(O)c1cccc(C(=O)CCl)c1 | O=C(O)c1cccc(C(=[OH+])CCl)c1 | 195.2 |
| trifluoromethyl | O=C(CCl)c1cccc(C(F)(F)F)c1 | [OH+]=C(CCl)c1cccc(C(F)(F)F)c1 | 197.8 |
| methylsulfonyl | CS(=O)(=O)c1cccc(C(=O)CCl)c1 | CS(=O)(=O)c1cccc(C(=[OH+])CCl)c1 | 198.1 |
| methylthio | CSc1cccc(C(=O)CCl)c1 | CSc1cccc(C(=[OH+])CCl)c1 | 199.1 |
| fluoro | O=C(CCl)c1cccc(F)c1 | [OH+]=C(CCl)c1cccc(F)c1 | 200.1 |
| formyl | O=Cc1cccc(C(=O)CCl)c1 | O=Cc1cccc(C(=[OH+])CCl)c1 | 200.2 |
| chloro | O=C(CCl)c1cccc(Cl)c1 | [OH+]=C(CCl)c1cccc(Cl)c1 | 200.5 |
| bromo | O=C(CCl)c1cccc(Br)c1 | [OH+]=C(CCl)c1cccc(Br)c1 | 200.7 |
| ethynyl | C#Cc1cccc(C(=O)CCl)c1 | C#Cc1cccc(C(=[OH+])CCl)c1 | 202.8 |
| acetyl | CC(=O)c1cccc(C(=O)CCl)c1 | CC(=O)c1cccc(C(=[OH+])CCl)c1 | 202.9 |
| carbamoyl | NC(=O)c1cccc(C(=O)CCl)c1 | NC(=O)c1cccc(C(=[OH+])CCl)c1 | 203.1 |
| mercapto | O=C(CCl)c1cccc(S)c1 | [OH+]=C(CCl)c1cccc(S)c1 | 203.2 |
| methoxycarbonyl | COC(=O)c1cccc(C(=O)CCl)c1 | COC(=O)c1cccc(C(=[OH+])CCl)c1 | 203.6 |
| H | O=C(CCl)c1ccccc1 | [OH+]=C(CCl)c1ccccc1 | 204.1 |
| hydroxy | O=C(CCl)c1cccc(O)c1 | Oc1cccc(C(=[OH+])CCl)c1 | 204.2 |
| vinyl | C=Cc1cccc(C(=O)CCl)c1 | C=Cc1cccc(C(=[OH+])CCl)c1 | 205.2 |
| acetoxy | CC(=O)Oc1cccc(C(=O)CCl)c1 | CC(=O)Oc1cccc(C(=[OH+])CCl)c1 | 205.3 |
| methoxy | COc1cccc(C(=O)CCl)c1 | COc1cccc(C(=[OH+])CCl)c1 | 206.1 |
| phenyl | O=C(CCl)c1cccc(-c2ccccc2)c1 | [OH+]=C(CCl)c1cccc(-c2ccccc2)c1 | 206.3 |
| methyl | Cc1cccc(C(=O)CCl)c1 | Cc1cccc(C(=[OH+])CCl)c1 | 206.3 |
| ethyl | CCc1cccc(C(=O)CCl)c1 | CCc1cccc(C(=[OH+])CCl)c1 | 206.7 |
| cyclopropyl | O=C(CCl)c1cccc(C2CC2)c1 | [OH+]=C(CCl)c1cccc(C2CC2)c1 | 207.0 |
| isopropyl | CC(C)c1cccc(C(=O)CCl)c1 | CC(C)c1cccc(C(=[OH+])CCl)c1 | 207.1 |
| tert-butyl | CC(C)(C)c1cccc(C(=O)CCl)c1 | CC(C)(C)c1cccc(C(=[OH+])CCl)c1 | 207.8 |
| hydroxymethyl | O=C(CCl)c1cccc(CO)c1 | OCc1cccc(C(=[OH+])CCl)c1 | 207.9 |
| amino | Nc1cccc(C(=O)CCl)c1 | Nc1cccc(C(=[OH+])CCl)c1 | 208.1 |
| benzyl | O=C(CCl)c1cccc(Cc2ccccc2)c1 | [OH+]=C(CCl)c1cccc(Cc2ccccc2)c1 | 208.7 |
| acetamido | CC(=O)Nc1cccc(C(=O)CCl)c1 | CC(=O)Nc1cccc(C(=[OH+])CCl)c1 | 208.7 |
| aminomethyl | NCc1cccc(C(=O)CCl)c1 | NCc1cccc(C(=[OH+])CCl)c1 | 208.8 |
| dimethylamino | CN(C)c1cccc(C(=O)CCl)c1 | CN(C)c1cccc(C(=[OH+])CCl)c1 | 211.2 |